Geometry (calculated, isolated molecules, Å, at the energy minimum)

41
C13H21NO4S2
H 4.3214 2.2887 -0.1085
N 2.4846 3.2867 -0.4896
C -1.5754 -1.2138 -1.1011
H -1.4985 0.8259 2.5398
O -2.5685 -3.0457 1.9225
H 0.9140 2.7413 -1.7219
O 1.6703 -1.5933 1.1959
C -2.3919 -2.7766 0.7583
C -1.9904 0.1065 1.8809
H -0.4335 -2.4830 0.1664
C -2.7751 0.8582 0.8131
H 3.1988 -0.1277 -0.1801
H 1.9427 1.8706 1.7427
H -3.3647 1.6450 1.2811
H -2.6827 -0.4751 2.4890
H -2.1246 1.3370 0.0804
H 1.0304 -1.0939 -2.3706
C 2.7946 1.5113 1.1646
O 0.1327 0.0177 0.8406
H -2.9851 -3.2661 -0.0325
H 3.8082 3.4142 1.1471
C 3.4522 2.6707 0.4349
H -3.5869 -1.7161 -1.7459
H -0.5061 -1.3933 2.2090
C 0.7389 -2.1412 -2.3093
H 1.1705 -2.6858 -3.1458
H -3.0261 -0.1309 -2.2473
H 2.9548 3.5539 -1.3414
S -3.9839 -0.1889 -0.0362
H 3.4914 1.0490 1.8615
C -1.3101 -1.8369 0.2810
H 0.6528 2.4286 0.0022
H -0.9593 -0.3183 -1.1817
C -0.9156 -0.8315 1.3723
C 2.3423 0.4653 0.1403
C -3.0239 -0.8391 -1.4209
H 1.1072 -2.5762 -1.3815
C 1.3885 2.4128 -0.8022
C 1.3638 -0.5054 0.7780
O 1.7920 1.0602 -1.0278
S -1.0498 -2.3049 -2.4574

Structure: CS[C@H]1CSCC[C@H](OC(=O)[C@@H]2CCNCO2)[C@H]1C=O

41
C13H21NO4S2
H -0.3472 -5.5022 1.1008
O -0.4260 0.7218 -0.6940
H 1.3269 -0.9565 -0.5304
H -1.6643 -1.9382 -2.2340
C 2.2611 1.7020 2.0626
C 0.0246 1.5831 1.4572
H -2.9684 -1.8824 0.4012
O -2.0850 0.6467 0.8197
H -0.5095 -3.9197 1.8815
H 1.5694 -2.6976 -0.4851
H -0.5907 -1.7907 0.5940
H 3.2325 1.2792 1.8222
H 1.5035 0.3910 -2.3863
S 1.1942 -1.9538 -2.6871
H -1.0516 3.4376 1.6225
H -0.5952 1.3018 -3.2637
H 1.9804 1.4218 3.0931
N 2.2909 3.1339 1.8737
O -3.9379 -1.1499 -1.2041
H 0.7446 3.5256 3.2892
C -0.5033 -2.1159 -0.4490
O 1.3314 1.1148 1.1799
C -0.5615 0.2401 -3.0062
S -0.9703 -3.8738 -0.4844
C 1.0065 3.7199 2.2379
H -2.2233 0.5852 -1.7054
C -1.2662 0.0639 -1.6711
H 0.1384 3.3858 0.3032
C -1.5640 -1.4009 -1.2867
C -2.9357 -1.4871 -0.6256
H -1.1464 -0.2951 -3.7552
C -0.0538 3.1033 1.3383
H -0.2709 1.2808 2.4688
H 0.9457 -4.3099 0.9291
H 1.2734 -0.0649 -4.0694
H 1.0498 4.7976 2.0948
C 0.9442 -1.9079 -0.8993
C 0.8917 -0.2091 -3.0591
H 3.0455 3.5371 2.4120
C -0.1320 -4.4408 1.0040
C -0.9516 0.9234 0.5105

Structure: CS[C@H]1CSCC[C@H](OC(=O)[C@@H]2CCNCO2)[C@@H]1C=O